# Calculated conformers of CS(=O)(=O)C/C=N\CBr (gas phase, atoms numbered as in the SMILES, hydrogens last, ±0.4 kJ/mol)

{"conformer": "1", "shape": "C1-S2-C5-C6 67°; S2-C5-C6-N7 -134°; C6-N7-C8-Br9 80°", "relative_energy_kj_per_mol": 0.0}
{"conformer": "2", "shape": "C1-S2-C5-C6 177°; S2-C5-C6-N7 96°; C6-N7-C8-Br9 79°", "relative_energy_kj_per_mol": 2.2}
{"conformer": "3", "shape": "C1-S2-C5-C6 57°; S2-C5-C6-N7 91°; C6-N7-C8-Br9 80°", "relative_energy_kj_per_mol": 3.0}
{"conformer": "4", "shape": "C1-S2-C5-C6 -66°; S2-C5-C6-N7 121°; C6-N7-C8-Br9 75°", "relative_energy_kj_per_mol": 4.6}
{"conformer": "5", "shape": "C1-S2-C5-C6 179°; S2-C5-C6-N7 -158°; C6-N7-C8-Br9 81°", "relative_energy_kj_per_mol": 11.4}